Vibrations (computed, isolated molecules, harmonic)

[SiH3]C(=S)Cc1ccc(Cl)cc1, C8H9ClSSi:

Vibrational wavenumbers, cm⁻¹: 27, 37, 51, 95, 127, 204, 220, 287, 315, 350, 380, 414, 438, 509, 570, 638, 642, 664, 691, 742, 820, 842, 849, 902, 928, 953, 957, 964, 984, 1036, 1060, 1120, 1124, 1164, 1198, 1219, 1226, 1310, 1311, 1338, 1438, 1474, 1530, 1621, 1644, 2239, 2262, 2289, 3034, 3097, 3178, 3181, 3212, 3214
Zero-point energy: 3.851 eV
Entropy at 298.15 K (vibrations below 60 cm^-1 counted as 60): 456.7 J/(mol K)
Rotational constants (GHz): 1.647, 0.323, 0.306

[SiH3]C(=S)Cc1ccccc1, C8H10SSi:

Vibrational wavenumbers, cm⁻¹: 29, 43, 68, 104, 180, 248, 252, 353, 381, 410, 475, 571, 572, 628, 649, 687, 713, 770, 822, 860, 900, 927, 932, 953, 958, 990, 1008, 1018, 1050, 1054, 1107, 1164, 1175, 1200, 1219, 1227, 1308, 1332, 1363, 1474, 1488, 1531, 1633, 1651, 2240, 2262, 2286, 3032, 3096, 3172, 3175, 3187, 3197, 3208
Zero-point energy: 4.112 eV
Entropy at 298.15 K (vibrations below 60 cm^-1 counted as 60): 428.9 J/(mol K)
Rotational constants (GHz): 1.810, 0.601, 0.530

[SiH3]CC(=S)Cc1ccccc1, C9H12SSi:

Vibrational wavenumbers, cm⁻¹: 43, 46, 72, 98, 134, 187, 237, 268, 381, 392, 409, 483, 493, 543, 586, 618, 628, 711, 731, 750, 807, 833, 853, 862, 925, 933, 946, 958, 976, 990, 1008, 1018, 1050, 1073, 1093, 1132, 1155, 1174, 1200, 1223, 1246, 1281, 1336, 1351, 1364, 1450, 1481, 1489, 1532, 1632, 1651, 2246, 2266, 2275, 3036, 3041, 3108, 3115, 3170, 3173, 3188, 3197, 3209
Zero-point energy: 4.888 eV
Entropy at 298.15 K (vibrations below 60 cm^-1 counted as 60): 447.1 J/(mol K)
Rotational constants (GHz): 1.320, 0.582, 0.514

[SiH3]CC(=S)c1ccccc1, C8H10SSi:

Vibrational wavenumbers, cm⁻¹: 34, 76, 99, 119, 165, 226, 333, 380, 409, 451, 483, 535, 589, 621, 628, 697, 733, 746, 793, 840, 855, 934, 945, 961, 968, 972, 995, 1011, 1017, 1051, 1103, 1135, 1161, 1175, 1205, 1217, 1304, 1338, 1356, 1458, 1483, 1526, 1624, 1642, 2252, 2257, 2279, 3058, 3118, 3185, 3194, 3203, 3210, 3215
Zero-point energy: 4.114 eV
Entropy at 298.15 K (vibrations below 60 cm^-1 counted as 60): 421.6 J/(mol K)
Rotational constants (GHz): 1.557, 0.675, 0.496

[SiH3]CC(=S)c1ccco1, C6H8OSSi:

Vibrational wavenumbers, cm⁻¹: 51, 61, 105, 129, 191, 209, 331, 425, 511, 530, 542, 602, 660, 675, 764, 767, 834, 852, 898, 907, 910, 933, 961, 968, 990, 1035, 1105, 1152, 1158, 1183, 1221, 1269, 1352, 1425, 1450, 1499, 1601, 2254, 2262, 2272, 3063, 3131, 3263, 3275, 3289
Zero-point energy: 3.290 eV
Entropy at 298.15 K (vibrations below 60 cm^-1 counted as 60): 409.5 J/(mol K)
Rotational constants (GHz): 1.635, 0.920, 0.643

C#CC(C)=[N+]=[N-], C4H4N2:

Vibrational wavenumbers, cm⁻¹: 84, 137, 176, 233, 430, 469, 496, 535, 626, 696, 720, 1011, 1056, 1274, 1355, 1421, 1484, 1515, 2110, 2161, 3043, 3112, 3137, 3466
Zero-point energy: 1.906 eV
Entropy at 298.15 K (vibrations below 60 cm^-1 counted as 60): 337.7 J/(mol K)
Rotational constants (GHz): 5.854, 2.925, 1.974